Computed reaction energies (gas phase, 298.15 K, from a machine-learned potential, ±3 kJ/mol):

reaction: type | ΔH (kJ/mol) | ΔG (kJ/mol)
C=C(C)C(=O)CCC=O + ClCl ⇌ C=C(C)C(=O)C(Cl)CC=O + Cl: chlorination of a saturated carbon | -112 | -109
C=C(C)C(=O)CCC=O + CO ⇌ C=C(C)C(O)(CCC=O)OC: addition of methanol to the carbonyl group | -32 | 27
C=C(C)C(=O)CCC=O + O ⇌ C=C(C)C(=O)CCC(O)O: hydration of the carbonyl group | -34 | 17
C=C(C)C(=O)CCC=O + NO ⇌ C=C(C)C(=O)CCC=NO + O: oxime formation | -49 | -42
C=C(C)C(=O)CCC=O + Br ⇌ CC(C)(Br)C(=O)CCC=O: addition of hydrogen bromide to the C=C bond | -70 | -23
C=C(C)C(=O)CCC=O + CN ⇌ C=C(C)C(CCC=O)=NC + O: imine formation with methylamine | 5 | 10
C=C(C)C(=O)CCC=O + [H][H] ⇌ CC(C)C(=O)CCC=O: hydrogenation of the C=C bond | -116 | -80
C=C(C)C(=O)CCC=O + NO ⇌ C=C(C)C(CCC=O)=NO + O: oxime formation | -43 | -36
C=CC(=O)CCC(=O)Cc1ccccc1 + CN ⇌ C=CC(CCC(=O)Cc1ccccc1)=NC + O: imine formation with methylamine | -5 | 2
C=CC(=O)CCC(=O)Cc1ccccc1 + ClCl ⇌ C=CC(=O)CCC(=O)Cc1cccc(Cl)c1 + Cl: chlorination of the aromatic ring | -124 | -120
C=CC(=O)CCC(=O)Cc1ccccc1 + Br ⇌ CC(Br)C(=O)CCC(=O)Cc1ccccc1: addition of hydrogen bromide to the C=C bond | -75 | -27
C=CC(=O)CCC(=O)Cc1ccccc1 + ClCl ⇌ C=CC(=O)CC(Cl)C(=O)Cc1ccccc1 + Cl: chlorination of a saturated carbon | -109 | -103
C=CC(=O)CCC(=O)Cc1ccccc1 + NO ⇌ C=CC(CCC(=O)Cc1ccccc1)=NO + O: oxime formation | -46 | -38
C=CC(=O)CCC(=O)Cc1ccccc1 + CN ⇌ C=CC(=O)CCC(Cc1ccccc1)=NC + O: imine formation with methylamine | 2 | 8
C=CC(=O)CCC(=O)Cc1ccccc1 + C#N ⇌ C=CC(O)(C#N)CCC(=O)Cc1ccccc1: addition of hydrogen cyanide to the carbonyl group | -41 | 11
C=CC(=O)CCC(=O)Cc1ccccc1 + [H][H] ⇌ C=CC(=O)CCC(O)Cc1ccccc1: hydrogenation of the C=O bond | -58 | -18
C=CC(=O)CCC=O + CN ⇌ C=CC(=O)CCC=NC + O: imine formation with methylamine | -20 | -15
C=CC(=O)CCC=O + Br ⇌ O=CCCC(=O)CCBr: addition of hydrogen bromide to the C=C bond | -71 | -25
C=CC(=O)CCC=O + Cl ⇌ O=CCCC(=O)CCCl: addition of hydrogen chloride to the C=C bond | -57 | -12
C=CC(=O)CCC=O + Cl ⇌ CC(Cl)C(=O)CCC=O: addition of hydrogen chloride to the C=C bond | -65 | -19
C=CC(=O)CCC=O + [H][H] ⇌ C=CC(O)CCC=O: hydrogenation of the C=O bond | -53 | -17
C=CC(=O)CCC=O + OO ⇌ C=CC(=O)CCC(=O)O + O: oxidation of the C(=O)-H group with hydrogen peroxide | -371 | -365
C=CC(=O)CCC=O + O ⇌ C=CC(O)(O)CCC=O: hydration of the carbonyl group | -20 | 32
C=CC(=O)CCC=O + C#N ⇌ C=CC(O)(C#N)CCC=O: addition of hydrogen cyanide to the carbonyl group | -38 | 12
C=CCC(=O)CCC(=O)C=O + OO ⇌ C=CCC(=O)CCC(=O)C(=O)O + O: oxidation of the C(=O)-H group with hydrogen peroxide | -367 | -359
C=CCC(=O)CCC(=O)C=O + NO ⇌ C=CCC(CCC(=O)C=O)=NO + O: oxime formation | -43 | -34
C=CCC(=O)CCC(=O)C=O + CO ⇌ C=CCC(=O)CCC(=O)C(O)OC: addition of methanol to the carbonyl group | -66 | -11
C=CCC(=O)CCC(=O)C=O + [H][H] ⇌ C=CCC(O)CCC(=O)C=O: hydrogenation of the C=O bond | -54 | -16
C=CCC(=O)CCC(=O)C=O + Cl ⇌ CC(Cl)CC(=O)CCC(=O)C=O: addition of hydrogen chloride to the C=C bond | -73 | -25
C=CCC(=O)CCC(=O)C=O + O ⇌ C=CCC(=O)CCC(=O)C(O)O: hydration of the carbonyl group | -47 | 5
C=CCC(=O)CCC(=O)C=O + O ⇌ CC(O)CC(=O)CCC(=O)C=O: addition of water to the C=C bond | -58 | -7
C=CCC(=O)CCC(=O)C=O + CO ⇌ C=CCC(=O)CCC(O)(C=O)OC: addition of methanol to the carbonyl group | -44 | 9
C=CCC(=O)CCC(=O)COC + C=CC=C ⇌ COCC(=O)CCC(=O)CC1CC=CCC1: Diels-Alder reaction with 1,3-butadiene | -171 | -106
C=CCC(=O)CCC(=O)COC + [H][H] ⇌ C=CCC(=O)CCC(O)COC: hydrogenation of the C=O bond | -66 | -28
C=CCC(=O)CCC(=O)COC + O ⇌ COCC(=O)CCC(=O)CCCO: addition of water to the C=C bond | -38 | 10
C=CCC(=O)CCC(=O)COC + O ⇌ C=CCC(O)(O)CCC(=O)COC: hydration of the carbonyl group | -31 | 22
C=CCC(=O)CCC(=O)COC + CO ⇌ C=CCC(=O)CCC(O)(COC)OC: addition of methanol to the carbonyl group | -34 | 22
C=CCC(=O)CCC(=O)COC + CO ⇌ C=CCC(O)(CCC(=O)COC)OC: addition of methanol to the carbonyl group | -36 | 25
C=CCC(=O)CCC(=O)COC + Br ⇌ COCC(=O)CCC(=O)CCCBr: addition of hydrogen bromide to the C=C bond | -78 | -30
C=CCC(=O)CCC(=O)COC + [H][H] ⇌ C=CCC(O)CCC(=O)COC: hydrogenation of the C=O bond | -55 | -18
C=CCC(=O)CCC(=O)[Si](C)(C)C + ClCl ⇌ C=CCC(=O)CCC(=O)[Si](C)(C)CCl + Cl: chlorination of a saturated carbon | -110 | -105
C=CCC(=O)CCC(=O)[Si](C)(C)C + O ⇌ C=CCC(=O)CCC(O)(O)[Si](C)(C)C: hydration of the carbonyl group | -25 | 26
C=CCC(=O)CCC(=O)[Si](C)(C)C + Cl ⇌ CC(Cl)CC(=O)CCC(=O)[Si](C)(C)C: addition of hydrogen chloride to the C=C bond | -78 | -30
C=CCC(=O)CCC(=O)[Si](C)(C)C + Br ⇌ CC(Br)CC(=O)CCC(=O)[Si](C)(C)C: addition of hydrogen bromide to the C=C bond | -86 | -37
C=CCC(=O)CCC(=O)[Si](C)(C)C + BrBr ⇌ C[Si](C)(C)C(=O)CCC(=O)CC(Br)CBr: addition of bromine to the C=C bond | -121 | -66
C=CCC(=O)CCC(=O)[Si](C)(C)C + C=CC=C ⇌ C[Si](C)(C)C(=O)CCC(=O)CC1CC=CCC1: Diels-Alder reaction with 1,3-butadiene | -170 | -105
C=CCC(=O)CCC(=O)[Si](C)(C)C + C#N ⇌ C=CCC(O)(C#N)CCC(=O)[Si](C)(C)C: addition of hydrogen cyanide to the carbonyl group | -49 | 2
C=CCC(=O)CCC(=O)[Si](C)(C)C + Br ⇌ C[Si](C)(C)C(=O)CCC(=O)CCCBr: addition of hydrogen bromide to the C=C bond | -77 | -29
C=CCC(=O)CCC(=O)c1ccco1 + C#N ⇌ C=CCC(=O)CCC(O)(C#N)c1ccco1: addition of hydrogen cyanide to the carbonyl group | -17 | 30
C=CCC(=O)CCC(=O)c1ccco1 + C ⇌ C=CCC(=O)CCC=O + Cc1ccco1: exchange of groups with methane | 38 | 26
C=CCC(=O)CCC(=O)c1ccco1 + Br ⇌ O=C(CCCBr)CCC(=O)c1ccco1: addition of hydrogen bromide to the C=C bond | -81 | -32
C=CCC(=O)CCC(=O)c1ccco1 + O ⇌ C=CCC(O)(O)CCC(=O)c1ccco1: hydration of the carbonyl group | -29 | 23
C=CCC(=O)CCC(=O)c1ccco1 + CN ⇌ C=CCC(CCC(=O)c1ccco1)=NC + O: imine formation with methylamine | -1 | 7
C=CCC(=O)CCC(=O)c1ccco1 + C#N ⇌ C=CCC(O)(C#N)CCC(=O)c1ccco1: addition of hydrogen cyanide to the carbonyl group | -46 | 5
C=CCC(=O)CCC(=O)c1ccco1 + BrBr ⇌ O=C(CCC(=O)c1ccco1)CC(Br)CBr: addition of bromine to the C=C bond | -128 | -76
C=CCC(=O)CCC(=O)c1ccco1 + NO ⇌ C=CCC(CCC(=O)c1ccco1)=NO + O: oxime formation | -40 | -34
C=CCC(=O)CCC(N)=O + C=CC=C ⇌ NC(=O)CCC(=O)CC1CC=CCC1: Diels-Alder reaction with 1,3-butadiene | -170 | -108
C=CCC(=O)CCC(N)=O + Cl ⇌ CC(Cl)CC(=O)CCC(N)=O: addition of hydrogen chloride to the C=C bond | -78 | -33
C=CCC(=O)CCC(N)=O + NO ⇌ C=CCC(CCC(N)=O)=NO + O: oxime formation | -40 | -32
C=CCC(=O)CCC(N)=O + Cl ⇌ NC(=O)CCC(=O)CCCCl: addition of hydrogen chloride to the C=C bond | -72 | -26
C=CCC(=O)CCC(N)=O + Br ⇌ NC(=O)CCC(=O)CCCBr: addition of hydrogen bromide to the C=C bond | -78 | -31
C=CCC(=O)CCC(N)=O + [H][H] ⇌ C=CCC(O)CCC(N)=O: hydrogenation of the C=O bond | -63 | -28
C=CCC(=O)CCC(N)=O + ClCl ⇌ C=CCC(=O)C(Cl)CC(N)=O + Cl: chlorination of a saturated carbon | -113 | -111
C=CCC(=O)CCC(N)=O + C ⇌ C=CCC(=O)CC + CC(N)=O: exchange of groups with methane | 18 | 1
C=CCC(=O)CCC=O + O ⇌ C=CCC(=O)CCC(O)O: hydration of the carbonyl group | -33 | 18
C=CCC(=O)CCC=O + O ⇌ CC(O)CC(=O)CCC=O: addition of water to the C=C bond | -60 | -12
C=CCC(=O)CCC=O + Br ⇌ CC(Br)CC(=O)CCC=O: addition of hydrogen bromide to the C=C bond | -84 | -36
C=CCC(=O)CCC=O + BrBr ⇌ O=CCCC(=O)CC(Br)CBr: addition of bromine to the C=C bond | -121 | -70
C=CCC(=O)CCC=O + C#N ⇌ C=CCC(O)(C#N)CCC=O: addition of hydrogen cyanide to the carbonyl group | -42 | 5
C=CCC(=O)CCC=O + CN ⇌ C=CCC(CCC=O)=NC + O: imine formation with methylamine | -3 | 2
C=CCC(=O)CCC=O + C#N ⇌ C=CCC(=O)CCC(O)C#N: addition of hydrogen cyanide to the carbonyl group | -59 | -9
C=CCC(=O)CCC=O + CO ⇌ C=CCC(O)(CCC=O)OC: addition of methanol to the carbonyl group | -36 | 23
CC#CC(=O)CCC(=O)C(N)=O + CO ⇌ CC#CC(=O)CCC(O)(OC)C(N)=O: addition of methanol to the carbonyl group | -49 | 8
CC#CC(=O)CCC(=O)C(N)=O + O ⇌ CC#CC(=O)CCC(O)(O)C(N)=O: hydration of the carbonyl group | -35 | 18
CC#CC(=O)CCC(=O)C(N)=O + O ⇌ CC#CC(O)(O)CCC(=O)C(N)=O: hydration of the carbonyl group | -11 | 40
CC#CC(=O)CCC(=O)C(N)=O + O ⇌ CC#CC(=O)CCC(=O)C(=O)O + N: hydrolysis of the C(=O)-N bond | 20 | 22
CC#CC(=O)CCC(=O)C(N)=O + [H][H] ⇌ CC=CC(=O)CCC(=O)C(N)=O: hydrogenation of the C#C bond to C=C | -179 | -138
CC#CC(=O)CCC(=O)C(N)=O + CN ⇌ CC#CC(=O)CCC(=NC)C(N)=O + O: imine formation with methylamine | -11 | -8
CC#CC(=O)CCC(=O)C(N)=O + ClCl ⇌ CC#CC(=O)C(Cl)CC(=O)C(N)=O + Cl: chlorination of a saturated carbon | -109 | -106
CC#CC(=O)CCC(=O)C(N)=O + [H][H] ⇌ CC#CC(=O)CCC(O)C(N)=O: hydrogenation of the C=O bond | -77 | -38
CC#CC(=O)CCC(=O)C1CCC1 + NO ⇌ CC#CC(CCC(=O)C1CCC1)=NO + O: oxime formation | -43 | -37
CC#CC(=O)CCC(=O)C1CCC1 + C ⇌ CC#CC=O + CCCC(=O)C1CCC1: exchange of groups with methane | 52 | 40
CC#CC(=O)CCC(=O)C1CCC1 + CN ⇌ CC#CC(=O)CCC(=NC)C1CCC1 + O: imine formation with methylamine | 9 | 14
CC#CC(=O)CCC(=O)C1CCC1 + O ⇌ CC#CC(O)(O)CCC(=O)C1CCC1: hydration of the carbonyl group | -15 | 37
CC#CC(=O)CCC(=O)C1CCC1 + O ⇌ CC#CC(=O)CCC(O)(O)C1CCC1: hydration of the carbonyl group | -24 | 28
CC#CC(=O)CCC(=O)C1CCC1 + CN ⇌ CC#CC(CCC(=O)C1CCC1)=NC + O: imine formation with methylamine | -17 | -11
CC#CC(=O)CCC(=O)C1CCC1 + C ⇌ C#CC + CC(=O)CCC(=O)C1CCC1: exchange of groups with methane | 10 | 8
CC#CC(=O)CCC(=O)C1CCC1 + C#N ⇌ CC#CC(=O)CCC(O)(C#N)C1CCC1: addition of hydrogen cyanide to the carbonyl group | -47 | 4
CC#CC(=O)CCC(=O)S(C)=O + C#N ⇌ CC#CC(O)(C#N)CCC(=O)S(C)=O: addition of hydrogen cyanide to the carbonyl group | -26 | 23
CC#CC(=O)CCC(=O)S(C)=O + C ⇌ CC#CC(C)=O + CCC(=O)S(C)=O: exchange of groups with methane | 20 | 4
CC#CC(=O)CCC(=O)S(C)=O + [H][H] ⇌ CC=CC(=O)CCC(=O)S(C)=O: hydrogenation of the C#C bond to C=C | -180 | -139
CC#CC(=O)CCC(=O)S(C)=O + [H][H] ⇌ CC#CC(O)CCC(=O)S(C)=O: hydrogenation of the C=O bond | -60 | -19
CC#CC(=O)CCC(=O)S(C)=O + C ⇌ C#CC + CC(=O)CCC(=O)S(C)=O: exchange of groups with methane | 11 | 7
CC#CC(=O)CCC(=O)S(C)=O + CN ⇌ CC#CC(CCC(=O)S(C)=O)=NC + O: imine formation with methylamine | -23 | -17
CC#CC(=O)CCC(=O)S(C)=O + ClCl ⇌ CS(=O)C(=O)CCC(=O)C#CCCl + Cl: chlorination of a saturated carbon | -95 | -90
CC#CC(=O)CCC(=O)S(C)=O + CO ⇌ CC#CC(O)(CCC(=O)S(C)=O)OC: addition of methanol to the carbonyl group | -31 | 25